Bond strengths (computed, gas phase, 298.15 K, ±2 kJ/mol)

**CC(=O)C1Cc2cc3c(P(C)C)ccc(Cl)c3c(NO)c2C1Br**

bond	radicals formed	bond dissociation enthalpy (kJ/mol)
C-H	CC(=O)C1Cc2cc3c(P(C)C)c[c]c(Cl)c3c(NO)c2C1Br + [H]	475
C-H	CC(=O)C1Cc2[c]c3c(P(C)C)ccc(Cl)c3c(NO)c2C1Br + [H]	468
C-H	CC(=O)C1Cc2cc3c(P(C)C)[c]cc(Cl)c3c(NO)c2C1Br + [H]	465
C-H	[CH2]P(C)c1ccc(Cl)c2c(NO)c3c(cc12)CC(C(C)=O)C3Br + [H]	406
C-H	[CH2]C(=O)C1Cc2cc3c(P(C)C)ccc(Cl)c3c(NO)c2C1Br + [H]	404
C-Cl	CC(=O)C1Cc2cc3c(P(C)C)cc[c]c3c(NO)c2C1Br + [Cl]	373
C-H	CC(=O)C1Cc2cc3c(P(C)C)ccc(Cl)c3c(NO)c2[C]1Br + [H]	372
C-H	CC(=O)C1[CH]c2cc3c(P(C)C)ccc(Cl)c3c(NO)c2C1Br + [H]	370
C-H	CC(=O)[C]1Cc2cc3c(P(C)C)ccc(Cl)c3c(NO)c2C1Br + [H]	360
C-C	[CH3] + CP(C)c1ccc(Cl)c2c(NO)c3c(cc12)CC([C]=O)C3Br	358
C-P	CC(=O)C1Cc2cc3[c]ccc(Cl)c3c(NO)c2C1Br + C[P]C	357
C-N	CC(=O)C1Cc2cc3c(P(C)C)ccc(Cl)c3[c]c2C1Br + [NH]O	332
C-C	C[C]=O + CP(C)c1ccc(Cl)c2c(NO)c3c(cc12)C[CH]C3Br	326
N-H	CC(=O)C1Cc2cc3c(P(C)C)ccc(Cl)c3c([N]O)c2C1Br + [H]	317
O-H	CC(=O)C1Cc2cc3c(P(C)C)ccc(Cl)c3c(N[O])c2C1Br + [H]	298
C-P	C[P]c1ccc(Cl)c2c(NO)c3c(cc12)CC(C(C)=O)C3Br + [CH3]	297
C-Br	CC(=O)C1[CH]c2c(cc3c(P(C)C)ccc(Cl)c3c2NO)C1 + [Br]	244
N-O	CC(=O)C1Cc2cc3c(P(C)C)ccc(Cl)c3c([NH])c2C1Br + [OH]	187

**CC(C)(C)c1ccc(Br)s1**

bond	radicals formed	bond dissociation enthalpy (kJ/mol)
C-H	CC(C)(C)c1c[c]c(Br)s1 + [H]	488
C-H	CC(C)(C)c1[c]cc(Br)s1 + [H]	479
C-C	C[C](C)C + Brc1cc[c]s1	440
C-H	[CH2]C(C)(C)c1ccc(Br)s1 + [H]	429
C-Br	CC(C)(C)c1cc[c]s1 + [Br]	350
C-C	[CH3] + C[C](C)c1ccc(Br)s1	304

**O=CC1COC([N+](=O)[O-])C1**

bond	radicals formed	bond dissociation enthalpy (kJ/mol)
C-H	O=CC1[CH]C([N+](=O)[O-])OC1 + [H]	417
C-H	O=CC1[CH]OC([N+](=O)[O-])C1 + [H]	404
C-H	O=CC1CO[C]([N+](=O)[O-])C1 + [H]	390
C-H	O=[C]C1COC([N+](=O)[O-])C1 + [H]	378
C-H	O=C[C]1COC([N+](=O)[O-])C1 + [H]	373
C-C	[CH]=O + O=[N+]([O-])C1C[CH]CO1	337
C-N	O=CC1C[CH]OC1 + O=[N+][O-]	249

**OCc1cc2ccccc2cn1**

bond	radicals formed	bond dissociation enthalpy (kJ/mol)
C-H	OCc1[c]c2ccccc2cn1 + [H]	475
C-H	OCc1cc2[c]cccc2cn1 + [H]	475
C-H	OCc1cc2ccc[c]c2cn1 + [H]	474
C-H	OCc1cc2cc[c]cc2cn1 + [H]	473
C-H	OCc1cc2c[c]ccc2cn1 + [H]	472
C-H	OCc1cc2ccccc2[c]n1 + [H]	448
O-H	[O]Cc1cc2ccccc2cn1 + [H]	441
C-C	[CH2]O + [c]1cc2ccccc2cn1	412
C-O	[OH] + [CH2]c1cc2ccccc2cn1	346
C-H	O[CH]c1cc2ccccc2cn1 + [H]	329

**COCC1CN1P(C)C**

bond	radicals formed	bond dissociation enthalpy (kJ/mol)
C-H	COCC1[CH]N1P(C)C + [H]	430
C-H	COC[C]1CN1P(C)C + [H]	428
C-H	[CH2]P(C)N1CC1COC + [H]	414
C-H	[CH2]OCC1CN1P(C)C + [H]	403
C-H	CO[CH]C1CN1P(C)C + [H]	394
C-C	[CH2]OC + CP(C)N1[CH]C1	384
C-O	[CH3] + CP(C)N1CC1C[O]	352
C-O	C[O] + [CH2]C1CN1P(C)C	350
N-P	COCC1C[N]1 + C[P]C	306
C-P	COCC1CN1[P]C + [CH3]	303

**C=CCC(=O)NCNC(C)=O**

bond	radicals formed	bond dissociation enthalpy (kJ/mol)
C-H	[CH]=CCC(=O)NCNC(C)=O + [H]	468
N-H	C=CCC(=O)NC[N]C(C)=O + [H]	461
N-H	C=CCC(=O)[N]CNC(C)=O + [H]	459
C-H	C=[C]CC(=O)NCNC(C)=O + [H]	451
C-N	C=CC[C]=O + CC(=O)NC[NH]	416
C-N	C=CCC(=O)NC[NH] + C[C]=O	415
C-H	[CH2]C(=O)NCNC(=O)CC=C + [H]	409
C-C	[CH]=C + [CH2]C(=O)NCNC(C)=O	404
C-N	C=CCC([NH])=O + [CH2]NC(C)=O	397
C-N	[CH2]NC(=O)CC=C + CC([NH])=O	388
C-H	C=CCC(=O)N[CH]NC(C)=O + [H]	381
C-C	C=CCC(=O)NCN[C]=O + [CH3]	375
C-H	C=C[CH]C(=O)NCNC(C)=O + [H]	341
C-C	[CH2]C=C + CC(=O)NCN[C]=O	309